Electron affinities of radicals, computed (isolated molecules, 298.15 K, ±0.02 eV)

| radical | anion | electron affinity (eV) |
| --- | --- | --- |
| CC(C)[C]1CC(=O)OC1=O | CC(C)[C-]1CC(=O)OC1=O | 2.360 |
| CC#C[C]1CC(=O)OC1=O | CC#C[C-]1CC(=O)OC1=O | 2.534 |
| CC(C)C1[CH]C(=O)OC1=O | CC(C)C1[CH-]C(=O)OC1=O | 2.578 |
| [CH2]C(=O)OC1CC(=O)OC1=O | [CH2-]C(=O)OC1CC(=O)OC1=O | 2.614 |
| [CH2]C(=O)C1CC(=O)OC1=O | [CH2-]C(=O)C1CC(=O)OC1=O | 2.647 |
| CC(=O)O[C]1CC(=O)OC1=O | CC(=O)O[C-]1CC(=O)OC1=O | 2.649 |
| CC#CC1[CH]C(=O)OC1=O | CC#CC1[CH-]C(=O)OC1=O | 2.704 |
| CC(=O)C1[CH]C(=O)OC1=O | CC(=O)C1[CH-]C(=O)OC1=O | 2.965 |
| CC(=O)OC1[CH]C(=O)OC1=O | CC(=O)OC1[CH-]C(=O)OC1=O | 3.060 |
| CC(=O)[C]1CC(=O)OC1=O | CC(=O)[C-]1CC(=O)OC1=O | 3.450 |